**Calculated enthalpies of isomers (gas phase, 298.15 K)**

C13H23N3O3 (±1.2 kJ/mol)

isomer: ΔH relative to the lowest isomer listed (kJ/mol)
NC[C@]12C[C@H](C=O)[C@H]1CO[C@@]1(NN)CCC[C@@H](O)[C@H]21: 4
NC[C@]12C[C@H](C=O)[C@@H]1CO[C@]1(NN)CCC[C@H](O)[C@@H]21: 107
NC[C@]12C[C@H](C=O)[C@H]1CO[C@@]1(NN)CCC[C@H](O)[C@H]21: 0
NC[C@]12C[C@H](C=O)[C@H]1CO[C@@]1(NN)CCC[C@H](O)[C@@H]21: 20

C14H26N6O2S (±1.4 kJ/mol)

CNC[C@H](C)CN(C)c1nnc(NC(=O)N[C@@H]2CCCCS2)o1: 0
CNC[C@H](C)CN(C)c1nnc(NC(=O)N[C@H]2CCCCS2)o1: 4

C8H10NO4P (±3 kJ/mol)

CC(=O)Nc1ccc(P(=O)(O)O)cc1: 0
O=P(O)(O)Oc1ncccc1C1CC1: 54
Nc1ccc(/C=C\OP(=O)(O)O)cc1: 31